**Electron affinities of radicals, calculated (isolated molecules, 298.15 K, ±0.5 kcal/mol)**

radical,anion,electron affinity (kcal/mol)
[CH2]C(=O)Nc1ccc(OC)cc1,[CH2-]C(=O)Nc1ccc(OC)cc1,42.3
COc1ccc([N]C(C)=O)cc1,COc1ccc([N-]C(C)=O)cc1,57.2